Relaxed molecules, calculated positions (nm). Atoms in the order of the SMILES, hydrogens last

O=C(CCC(=O)C(F)(F)F)C1CCC1

{"atoms": ["O", "C", "C", "C", "C", "O", "C", "F", "F", "F", "C", "C", "C", "C", "H", "H", "H", "H", "H", "H", "H", "H", "H", "H", "H"],
 "positions": [[-0.1319, 0.0813, -0.0086], [-0.0206, 0.0635, -0.0532], [0.0103, -0.056, -0.1413], [-0.1015, -0.1582, -0.1378], [-0.1158, -0.2179, -0.0005], [-0.0358, -0.2066, 0.0884], [-0.2433, -0.3019, 0.0222], [-0.2494, -0.3998, -0.0692], [-0.2461, -0.3567, 0.1421], [-0.3521, -0.226, 0.0075], [0.0948, 0.1538, -0.0215], [0.1883, 0.102, 0.0922], [0.1964, 0.2473, 0.1439], [0.0693, 0.2799, 0.0626], [0.105, -0.0996, -0.1092], [0.0253, -0.0193, -0.243], [-0.0829, -0.2401, -0.2076], [-0.1967, -0.1133, -0.1657], [0.1526, 0.1741, -0.1118], [0.1334, 0.0373, 0.1605], [0.2807, 0.0529, 0.0626], [0.2837, 0.2986, 0.104], [0.1925, 0.2621, 0.2516], [-0.0215, 0.2673, 0.1213], [0.0653, 0.375, 0.01]]}

Bonds of each atom but hydrogen, with their lengths:
O1: C2 0.1212
C2: O1 0.1212, C3 0.1516, C11 0.1499
C3: C2 0.1516, C4 0.1515, H15 0.1091, H16 0.1092
C4: C3 0.1515, C5 0.1504, H17 0.1092, H18 0.1089
C5: C4 0.1504, O6 0.1201, C7 0.1544
O6: C5 0.1201
C7: C5 0.1544, F8 0.1341, F9 0.1319, F10 0.1335
F8: C7 0.1341
F9: C7 0.1319
F10: C7 0.1335
C11: C2 0.1499, C12 0.1561, C14 0.1537, H19 0.1091
C12: C11 0.1561, C13 0.1544, H20 0.1089, H21 0.1087
C13: C12 0.1544, C14 0.1544, H22 0.1088, H23 0.1088
C14: C11 0.1537, C13 0.1544, H24 0.1089, H25 0.1088

Angles: O1–C2–C3 121°, O1–C2–C11 123°, C3–C2–C11 116°, C2–C3–C4 112°, C3–C4–C5 111°, C4–C5–O6 125°, C4–C5–C7 115°, O6–C5–C7 120°, C5–C7–F8 110°, C5–C7–F9 112°, C5–C7–F10 110°, F8–C7–F9 108°, F8–C7–F10 108°, F9–C7–F10 109°, C2–C11–C12 115°, C2–C11–C14 119°, C12–C11–C14 88°, C11–C12–C13 88°, C12–C13–C14 89°, C11–C14–C13 89°

C=CC/C=C\C=C/N

{"atoms": ["C", "C", "C", "C", "C", "C", "C", "N", "H", "H", "H", "H", "H", "H", "H", "H", "H", "H", "H"],
 "positions": [[-0.1705, 0.1645, -0.0867], [-0.0711, 0.1106, -0.1574], [-0.0151, -0.0277, -0.1381], [-0.0852, -0.1095, -0.0345], [-0.0304, -0.1621, 0.0762], [0.1058, -0.1447, 0.127], [0.1725, -0.0287, 0.1415], [0.131, 0.097, 0.1017], [-0.22, 0.1098, -0.0076], [-0.2048, 0.2649, -0.1068], [-0.0248, 0.1693, -0.2359], [-0.0219, -0.0799, -0.2341], [0.0913, -0.0202, -0.1153], [-0.1893, -0.1323, -0.0545], [-0.0934, -0.2279, 0.1353], [0.1549, -0.233, 0.1657], [0.271, -0.0306, 0.186], [0.0328, 0.1073, 0.081], [0.1673, 0.173, 0.1565]]}

Bonds of each atom but hydrogen, with their lengths:
C1: C2 0.1334, H9 0.1082, H10 0.1080
C2: C1 0.1334, C3 0.1505, H11 0.1084
C3: C2 0.1505, C4 0.1495, H12 0.1095, H13 0.1091
C4: C3 0.1495, C5 0.1343, H14 0.1084
C5: C4 0.1343, C6 0.1464, H15 0.1086
C6: C5 0.1464, C7 0.1346, H16 0.1082
C7: C6 0.1346, N8 0.1382, H17 0.1081
N8: C7 0.1382, H18 0.1009, H19 0.1005

Angles: C1–C2–C3 126°, C2–C3–C4 115°, C3–C4–C5 126°, C4–C5–C6 128°, C5–C6–C7 127°, C6–C7–N8 127°

C4=C5 Z: C3 and C6 on the same side
C6=C7 Z: C5 and N8 on the same side

O=C(/C=C/CCl)OCCCO

{"atoms": ["O", "C", "C", "C", "C", "Cl", "O", "C", "C", "C", "O", "H", "H", "H", "H", "H", "H", "H", "H", "H", "H", "H"],
 "positions": [[0.0757, 0.0235, 0.1138], [-0.0162, -0.0351, 0.0609], [-0.0139, -0.178, 0.0229], [0.097, -0.2502, 0.0389], [0.1054, -0.3942, 0.0037], [0.2296, -0.419, -0.1229], [-0.1333, 0.0204, 0.0288], [-0.1513, 0.16, 0.0617], [-0.1181, 0.249, -0.0561], [0.0287, 0.2466, -0.0963], [0.1139, 0.2869, 0.0086], [-0.1046, -0.2196, -0.0187], [0.1857, -0.2028, 0.0791], [0.0116, -0.432, -0.0356], [0.1365, -0.4543, 0.0887], [-0.2564, 0.1683, 0.0881], [-0.09, 0.184, 0.1482], [-0.1799, 0.2207, -0.1415], [-0.1449, 0.3511, -0.028], [0.0442, 0.3165, -0.1783], [0.0563, 0.1472, -0.1331], [0.1238, 0.2108, 0.067]]}

Bonds of each atom but hydrogen, with their lengths:
O1: C2 0.1212
C2: O1 0.1212, C3 0.1479, O7 0.1335
C3: C2 0.1479, C4 0.1333, H12 0.1081
C4: C3 0.1333, C5 0.1485, H13 0.1083
C5: C4 0.1485, Cl6 0.1791, H14 0.1085, H15 0.1086
Cl6: C5 0.1791
O7: C2 0.1335, C8 0.1445
C8: O7 0.1445, C9 0.1513, H16 0.1087, H17 0.1087
C9: C8 0.1513, C10 0.1522, H18 0.1091, H19 0.1092
C10: C9 0.1522, O11 0.1410, H20 0.1089, H21 0.1095
O11: C10 0.1410, H22 0.0964

Angles: O1–C2–C3 125°, O1–C2–O7 125°, C3–C2–O7 111°, C2–C3–C4 120°, C3–C4–C5 123°, C4–C5–Cl6 110°, C2–O7–C8 117°, O7–C8–C9 111°, C8–C9–C10 114°, C9–C10–O11 112°

C3=C4 E: C2 and C5 on opposite sides

N#CC/C=C(/O)Cc1ccco1

{"atoms": ["N", "C", "C", "C", "C", "O", "C", "C", "C", "C", "C", "O", "H", "H", "H", "H", "H", "H", "H", "H", "H"],
 "positions": [[0.0606, -0.2232, -0.2115], [0.0817, -0.2461, -0.1001], [0.1034, -0.2716, 0.0428], [0.1386, -0.1471, 0.1206], [0.0586, -0.0409, 0.1323], [0.0996, 0.0646, 0.208], [-0.0776, -0.0271, 0.0697], [-0.0849, 0.0902, -0.0215], [-0.0841, 0.1048, -0.1561], [-0.0869, 0.2461, -0.1811], [-0.0881, 0.3063, -0.0602], [-0.0872, 0.2129, 0.0395], [0.1839, -0.3442, 0.0516], [0.0136, -0.3201, 0.0814], [0.2349, -0.1438, 0.1694], [0.0467, 0.1419, 0.1858], [-0.1032, -0.1161, 0.013], [-0.1514, -0.0157, 0.1495], [-0.0798, 0.0248, -0.2279], [-0.0877, 0.2954, -0.2767], [-0.0905, 0.4088, -0.0282]]}

Bonds of each atom but hydrogen, with their lengths:
N1: C2 0.1157
C2: N1 0.1157, C3 0.1468
C3: C2 0.1468, C4 0.1510, H13 0.1088, H14 0.1091
C4: C3 0.1510, C5 0.1335, H15 0.1080
C5: C4 0.1335, O6 0.1362, C7 0.1505
O6: C5 0.1362, H16 0.0963
C7: C5 0.1505, C8 0.1488, H17 0.1086, H18 0.1093
C8: C7 0.1488, C9 0.1354, O12 0.1370
C9: C8 0.1354, C10 0.1435, H19 0.1076
C10: C9 0.1435, C11 0.1351, H20 0.1076
C11: C10 0.1351, O12 0.1366, H21 0.1074
O12: C8 0.1370, C11 0.1366

Angles: N1–C2–C3 178°, C2–C3–C4 113°, C3–C4–C5 124°, C4–C5–O6 119°, C4–C5–C7 125°, O6–C5–C7 116°, C5–C7–C8 112°, C7–C8–C9 134°, C7–C8–O12 116°, C9–C8–O12 110°, C8–C9–C10 106°, C9–C10–C11 106°, C10–C11–O12 110°, C8–O12–C11 107°

C4=C5 E: C3 and O6 on opposite sides